## Computed molecules in contact (isolated molecules, best geometry found, against the relaxed molecules far apart, ±0.1 kcal/mol)

| pair | interaction energy (kcal/mol) | closest contact |
| --- | --- | --- |
| FCOCBr with toluene, Cc1ccccc1 | -2.4 | H···C 2.67 Å |
| CP(C)[C@@H]1CS1 with acetylene, C#C | -3.4 | H···H 2.57 Å |
| CC#C[C@@H](O)S with bromomethane, CBr | -5.2 | H···Br 2.57 Å |
| BC[C@@H]1CO1 with fluoroform, FC(F)F | -5.4 | O···H 2.18 Å |
| OB(O)OCBr with benzonitrile, N#Cc1ccccc1 | -6.6 | H···N 2.25 Å |
| O/C=C/Cl with acetaldehyde, CC=O | -8.5 | H···O 1.84 Å |
| N=C=NC[SiH3] with acetamide, CC(N)=O | -9.1 | H···O 1.90 Å |
| CC(=O)/N=C/N with ammonia, N | -9.3 | H···N 2.00 Å |
| formaldehyde, C=O with 2-pyridone, O=c1cccc[nH]1 | -9.7 | O···H 1.91 Å |
| CC(C)[C@@H]1CO1 with OC=O | -10.6 | O···H 1.70 Å |
| NC(=O)/C=N/O with hydrogen fluoride, F | -13.0 | O···H 1.62 Å |
| acetate, CC(=O)[O-] with chloroform, ClC(Cl)Cl | -19.5 | O···H 1.82 Å |